# Isomers of C14H21N5S (calculated, isolated molecules, 298.15 K, ±0.9 kcal/mol)

isomer,ΔH relative to the lowest isomer listed (kcal/mol)
Cc1cccc(N(C)CN(c2nnns2)C(C)(C)C)c1,12.3
C1CCc2nc(S[C@@H]3CNC[C@@H]4CCN[C@@H]43)nnc2C1,0.0